## Calculated isomers (gas phase, 298.15 K)

### C8H8N4O2S2 (±0.7 kcal/mol)

isomer: enthalpy above the lowest of these (kcal/mol)
Cc1cccc(S(=O)(=O)Nc2cnsn2)n1: 0.0
O=S(=O)(NC1CC1)c1ncc2scnc2n1: 23.5
O=S(=O)(NCc1nnns1)c1ccccc1: 28.1
ONc1ccc([C@H](S)Oc2nnsn2)cc1: 51.9

### C12H21N2P (±0.7 kcal/mol)

CNc1cc(C(C)(C)C)cnc1P(C)C: 0.0
Cc1ccnc([P@](C)CNC(C)(C)C)c1: 4.1
CCc1cc(NC)c(P(C)C)c(NC)c1: 5.7

### C12H13NO3 (±0.3 kcal/mol)

O=C[C@H]1CC[C@@H](c2ccc([N+](=O)[O-])cc2)C1: 0.0
O=C[C@H]1CC[C@H](c2ccc([N+](=O)[O-])cc2)C1: 1.1

### C6H11BO2 (±0.4 kcal/mol)

C=C(C)/C(C)=C/B(O)O: 0.0
OB(O)/C=C/C1CCC1: 10.7

### C16H19OP (±0.8 kcal/mol)

CP(C)(=O)c1cccc(CCc2ccccc2)c1: 0.0
COc1ccc([C@H](c2ccccc2)P(C)C)cc1: 46.5

### C5H6BrF (±0.3 kcal/mol)

FC1=CCC[C@H]1Br: 0.0
FC/C=C/C=C\Br: 16.3
F/C(=C\Br)C1CC1: 24.7
FCC1=C[C@H](Br)C1: 24.9
F/C=C(\Br)C1CC1: 26.4
C#C[C@H](Br)CCF: 31.5